Geometry and vibrations (computed, gas phase, Å, at the energy minimum):

NCc1ccc(C2CC2)o1, C8H11NO:

Frequencies (harmonic, cm-1): 42, 68, 112, 154, 178, 244, 309, 370, 425, 462, 596, 639, 688, 731, 793, 800, 834, 849, 879, 899, 910, 935, 982, 994, 1032, 1056, 1082, 1093, 1103, 1130, 1155, 1201, 1212, 1227, 1243, 1267, 1366, 1377, 1398, 1429, 1472, 1485, 1515, 1617, 1658, 1669, 3058, 3109, 3150, 3157, 3167, 3239, 3252, 3254, 3267, 3497, 3580
Zero-point energy: 112.1 kcal/mol
Entropy at 298.15 K (vibrations below 60 cm^-1 counted as 60): 405.3 J/(mol K)
Rotational constants (GHz): 3.095, 0.769, 0.664

21
NCc1ccc(C2CC2)o1
H 3.24 -0.87 -1.64
H -0.82 1.11 2.28
C -2.45 -0.09 1.40
H -0.91 1.95 -1.44
O 0.75 -0.16 0.43
H 3.34 -0.81 0.11
H -2.86 1.59 0.01
C -1.25 0.83 1.33
C 0.94 0.67 -1.63
N 2.39 -2.49 -0.64
H -3.07 2.01 1.77
H 1.76 -2.75 -1.40
C -0.22 1.23 -1.01
C 1.50 -0.16 -0.71
C -2.63 1.36 1.04
H 1.89 -2.68 0.22
H -2.55 -0.82 0.61
C -0.30 0.69 0.23
C 2.68 -1.06 -0.73
H 1.33 0.87 -2.62
H -2.77 -0.42 2.38

CC(=O)OC/C(N)=N/O, C4H8N2O3:

Frequencies (harmonic, cm-1): 48, 55, 88, 136, 219, 243, 321, 335, 356, 390, 444, 481, 563, 603, 618, 654, 750, 854, 919, 956, 989, 1046, 1073, 1078, 1145, 1283, 1301, 1370, 1387, 1416, 1461, 1480, 1487, 1488, 1622, 1731, 1786, 3069, 3093, 3146, 3179, 3184, 3584, 3715, 3864
Zero-point energy: 84.4 kcal/mol
Entropy at 298.15 K (vibrations below 60 cm^-1 counted as 60): 410.6 J/(mol K)
Rotational constants (GHz): 3.859, 0.860, 0.800

17
CC(=O)OC/C(N)=N/O
H 1.83 1.27 -0.19
H -2.98 0.95 1.86
N 1.66 -0.41 -1.90
H 0.39 -2.49 -1.06
O -0.12 1.18 0.33
H 1.48 0.19 1.19
H 1.95 -1.31 -3.51
C 1.16 0.52 0.21
C 1.12 -0.63 -0.75
H -0.00 -1.79 0.47
O -0.80 -0.38 1.80
C -2.23 1.49 1.29
C -1.00 0.65 1.19
O 1.54 -1.58 -2.69
H -2.60 1.73 0.30
H -1.99 2.42 1.79
N 0.58 -1.81 -0.34